# Tautomers, computed (isolated molecules, 298.15 K, machine-learned potential, ±1.7 kJ/mol)

tautomer A        tautomer B      ΔH (A to B) (kJ/mol)  ΔG (A to B) (kJ/mol)  B at equilibrium (%)
C=CC1C=NC=CC1=S   C=Cc1cnccc1S    -119                  -119                  >99
C=Cc1c[nH]ccc1=S  C=Cc1cnccc1S    -25                   -26                   >99
CC=C(O)CC=CC=O    CCC(=O)C=CCC=O  -36                   -34                   >99
CCC(O)=CC=CC=O    CCC(=O)C=CCC=O  -13                   -15                   >99
CCC(=O)CC=CC=O    CCC(=O)C=CCC=O  8                     8                     4
CCC(=O)C=CC=CO    CCC(=O)C=CCC=O  -9                    -10                   98
Brc1cc[nH]n1      Brc1ccn[nH]1    4                     4                     17